**Computed conformers (isolated molecules, atoms numbered as in the SMILES, hydrogens last, from a machine-learned potential, ±0.4 kJ/mol)**

C=Cc1ccc2c(N(C)C)c[nH]c2c1

{"conformer": "1", "shape": "C1-C2-C3-C4 -4°; C6-C7-N8-C9 64°", "relative_energy_kj_per_mol": 0.00}
{"conformer": "2", "shape": "C1-C2-C3-C4 166°; C6-C7-N8-C9 -63°", "relative_energy_kj_per_mol": 1.55}
{"conformer": "3", "shape": "C1-C2-C3-C4 164°; C6-C7-N8-C9 -169°", "relative_energy_kj_per_mol": 1.81}
{"conformer": "4", "shape": "C1-C2-C3-C4 2°; C6-C7-N8-C9 63°", "relative_energy_kj_per_mol": 8.37}
{"conformer": "5", "shape": "C1-C2-C3-C4 -170°; C6-C7-N8-C9 63°", "relative_energy_kj_per_mol": 9.95}

CO[C@@H]1CCC[C@@H]1S(=O)(=O)c1ncncn1

{"conformer": "1", "shape": "C1-O2-C3-C4 -61°; C6-C7-S8-O9 -67°; C7-S8-C11-N12 140°", "relative_energy_kj_per_mol": 0.00}
{"conformer": "2", "shape": "C1-O2-C3-C4 -119°; C6-C7-S8-O9 50°; C7-S8-C11-N12 52°", "relative_energy_kj_per_mol": 0.48}
{"conformer": "3", "shape": "C1-O2-C3-C4 -64°; C6-C7-S8-O9 -67°; C7-S8-C11-N12 -44°", "relative_energy_kj_per_mol": 1.26}
{"conformer": "4", "shape": "C1-O2-C3-C4 -143°; C6-C7-S8-O9 166°; C7-S8-C11-N12 47°", "relative_energy_kj_per_mol": 3.75}
{"conformer": "5", "shape": "C1-O2-C3-C4 -88°; C6-C7-S8-O9 -31°; C7-S8-C11-N12 180°", "relative_energy_kj_per_mol": 6.48}

CO[C@@H]1CCC[C@H]1S(=O)(=O)c1ncncn1

{"conformer": "1", "shape": "C1-O2-C3-C4 -167°; C6-C7-S8-O9 55°; C7-S8-C11-N12 157°", "relative_energy_kj_per_mol": 0.00}
{"conformer": "2", "shape": "C1-O2-C3-C4 -73°; C6-C7-S8-O9 64°; C7-S8-C11-N12 -107°", "relative_energy_kj_per_mol": 3.67}
{"conformer": "3", "shape": "C1-O2-C3-C4 -82°; C6-C7-S8-O9 -175°; C7-S8-C11-N12 -19°", "relative_energy_kj_per_mol": 4.10}
{"conformer": "4", "shape": "C1-O2-C3-C4 -168°; C6-C7-S8-O9 -63°; C7-S8-C11-N12 36°", "relative_energy_kj_per_mol": 4.36}
{"conformer": "5", "shape": "C1-O2-C3-C4 -169°; C6-C7-S8-O9 -57°; C7-S8-C11-N12 -151°", "relative_energy_kj_per_mol": 7.12}

CSCC(=O)NCC1CC1

{"conformer": "1", "shape": "C1-S2-C3-C4 64°; S2-C3-C4-O5 -146°; C3-C4-N6-C7 -176°; C4-N6-C7-C8 94°; N6-C7-C8-C9 -147°", "relative_energy_kj_per_mol": 0.00}
{"conformer": "2", "shape": "C1-S2-C3-C4 -70°; S2-C3-C4-O5 154°; C3-C4-N6-C7 -177°; C4-N6-C7-C8 -99°; N6-C7-C8-C9 -32°", "relative_energy_kj_per_mol": 2.83}
{"conformer": "3", "shape": "C1-S2-C3-C4 68°; S2-C3-C4-O5 -156°; C3-C4-N6-C7 177°; C4-N6-C7-C8 -142°; N6-C7-C8-C9 -150°", "relative_energy_kj_per_mol": 3.12}
{"conformer": "4", "shape": "C1-S2-C3-C4 -68°; S2-C3-C4-O5 156°; C3-C4-N6-C7 180°; C4-N6-C7-C8 -168°; N6-C7-C8-C9 80°", "relative_energy_kj_per_mol": 3.94}

COC[P@@H]Br

{"conformer": "1", "shape": "C1-O2-C3-P4 177°; O2-C3-P4-Br5 -59°", "relative_energy_kj_per_mol": 0.00}
{"conformer": "2", "shape": "C1-O2-C3-P4 -84°; O2-C3-P4-Br5 -177°", "relative_energy_kj_per_mol": 0.68}
{"conformer": "3", "shape": "C1-O2-C3-P4 -177°; O2-C3-P4-Br5 -172°", "relative_energy_kj_per_mol": 0.97}
{"conformer": "4", "shape": "C1-O2-C3-P4 -179°; O2-C3-P4-Br5 83°", "relative_energy_kj_per_mol": 1.33}
{"conformer": "5", "shape": "C1-O2-C3-P4 -70°; O2-C3-P4-Br5 101°", "relative_energy_kj_per_mol": 1.38}

C=CCC(=O)O/N=C/Cl

{"conformer": "1", "shape": "C1-C2-C3-C4 127°; C2-C3-C4-O5 2°; C3-C4-O6-N7 -1°; C4-O6-N7-C8 180°", "relative_energy_kj_per_mol": 0.00}
{"conformer": "2", "shape": "C1-C2-C3-C4 127°; C2-C3-C4-O5 13°; C3-C4-O6-N7 -179°; C4-O6-N7-C8 179°", "relative_energy_kj_per_mol": 0.11}
{"conformer": "3", "shape": "C1-C2-C3-C4 -121°; C2-C3-C4-O5 -69°; C3-C4-O6-N7 -177°; C4-O6-N7-C8 -179°", "relative_energy_kj_per_mol": 1.13}
{"conformer": "4", "shape": "C1-C2-C3-C4 -109°; C2-C3-C4-O5 105°; C3-C4-O6-N7 -2°; C4-O6-N7-C8 -179°", "relative_energy_kj_per_mol": 1.62}